## Reaction enthalpies from bond strengths (computed, isolated molecules, 298.15 K, bond dissociation enthalpies in kJ/mol, ±3 kJ/mol)

C=Cc1ccc2cccc(OC)c2c1 + O → CO + C=Cc1ccc2cccc(O)c2c1; broken C-O in C=Cc1ccc2cccc(OC)c2c1 247.1, O-H in O 496.4; formed C-O in CO 384.1, O-H in C=Cc1ccc2cccc(O)c2c1 340.1; ΔH 743.5 - 724.2 = 19.3 kJ/mol